Conformers (computed, gas phase, atoms numbered as in the SMILES, hydrogens last, machine-learned potential, ±0.1 kcal/mol):

CS(=O)(=O)[C@@H]1C[C@H]([N+](=O)[O-])CO1

conformer,shape,energy above the lowest (kcal/mol)
1,C1-S2-C5-C6 172°; C6-C7-N8-O9 -156°,0.00
2,C1-S2-C5-C6 175°; C6-C7-N8-O9 -155°,0.34
3,C1-S2-C5-C6 178°; C6-C7-N8-O9 130°,0.63
4,C1-S2-C5-C6 168°; C6-C7-N8-O9 -132°,1.44
5,C1-S2-C5-C6 71°; C6-C7-N8-O9 174°,1.91

CS(=O)(=O)[C@@H]1C[C@@H](c2ccccc2)CO1

conformer,shape,energy above the lowest (kcal/mol)
1,C1-S2-C5-C6 172°; C6-C7-C8-C9 60°,0.00
2,C1-S2-C5-C6 175°; C6-C7-C8-C9 84°,0.10
3,C1-S2-C5-C6 174°; C6-C7-C8-C9 74°,0.12
4,C1-S2-C5-C6 172°; C6-C7-C8-C9 158°,1.00

CS(=O)(=O)[C@@H]1C[C@H](c2ccccc2)CO1

conformer,shape,energy above the lowest (kcal/mol)
1,C1-S2-C5-C6 173°; C6-C7-C8-C9 124°,0.00
2,C1-S2-C5-C6 174°; C6-C7-C8-C9 -180°,2.20
3,C1-S2-C5-C6 172°; C6-C7-C8-C9 -51°,3.48
4,C1-S2-C5-C6 65°; C6-C7-C8-C9 72°,5.35

CS(=O)(=O)[C@@H]1CCOC1

conformer,shape,energy above the lowest (kcal/mol)
1,C1-S2-C5-C6 61°,0.00
2,C1-S2-C5-C6 -72°,0.41
3,C1-S2-C5-C6 176°,0.43

CS(=O)(=O)[C@@H]1CO[C@@H](Br)C1

conformer,shape,energy above the lowest (kcal/mol)
1,C1-S2-C5-C6 -177°,0.00
2,C1-S2-C5-C6 -68°,0.21
3,C1-S2-C5-C6 56°,0.59

CS(=O)(=O)[C@@H]1CO[C@H](Br)C1

conformer,shape,energy above the lowest (kcal/mol)
1,C1-S2-C5-C6 64°,0.00
2,C1-S2-C5-C6 -176°,1.27
3,C1-S2-C5-C6 -61°,1.31
4,C1-S2-C5-C6 56°,2.62